## Computed bond lengths and angles (isolated molecules, atoms numbered as in the SMILES, hydrogens last)

### C[S@](=O)[C@@H]1CC[C@@H](C2CCC2)C1=O

{"bond": "C1-S2", "length_angstrom": 1.792}
{"bond": "S2=O3", "length_angstrom": 1.485}
{"bond": "S2-C4", "length_angstrom": 1.824}
{"bond": "C4-C5", "length_angstrom": 1.536}
{"bond": "C5-C6", "length_angstrom": 1.538}
{"bond": "C6-C7", "length_angstrom": 1.529}
{"bond": "C7-C8", "length_angstrom": 1.506}
{"bond": "C8-C9", "length_angstrom": 1.545}
{"bond": "C9-C10", "length_angstrom": 1.545}
{"bond": "C10-C11", "length_angstrom": 1.545}
{"bond": "C7-C12", "length_angstrom": 1.511}
{"bond": "C12=O13", "length_angstrom": 1.208}
{"bond": "C12-C4", "length_angstrom": 1.530}
{"bond": "C11-C8", "length_angstrom": 1.546}

{"angle": "C1-S2-O3", "value_degrees": 107.2}
{"angle": "C1-S2-C4", "value_degrees": 98.5}
{"angle": "O3-S2-C4", "value_degrees": 106.0}
{"angle": "S2-C4-C5", "value_degrees": 109.0}
{"angle": "S2-C4-C12", "value_degrees": 110.5}
{"angle": "C5-C4-C12", "value_degrees": 105.0}
{"angle": "C4-C5-C6", "value_degrees": 105.1}
{"angle": "C5-C6-C7", "value_degrees": 104.1}
{"angle": "C6-C7-C8", "value_degrees": 116.6}
{"angle": "C6-C7-C12", "value_degrees": 101.8}
{"angle": "C8-C7-C12", "value_degrees": 114.5}
{"angle": "C7-C8-C9", "value_degrees": 119.1}
{"angle": "C7-C8-C11", "value_degrees": 118.2}
{"angle": "C9-C8-C11", "value_degrees": 88.2}

### SC1COOC1

{"bond": "S1-C2", "length_angstrom": 1.812}
{"bond": "C2-C3", "length_angstrom": 1.536}
{"bond": "C3-O4", "length_angstrom": 1.417}
{"bond": "O4-O5", "length_angstrom": 1.456}
{"bond": "O5-C6", "length_angstrom": 1.419}
{"bond": "C6-C2", "length_angstrom": 1.534}

{"angle": "S1-C2-C3", "value_degrees": 108.4}
{"angle": "S1-C2-C6", "value_degrees": 115.7}
{"angle": "C3-C2-C6", "value_degrees": 100.7}
{"angle": "C2-C3-O4", "value_degrees": 104.8}
{"angle": "C3-O4-O5", "value_degrees": 101.4}
{"angle": "O4-O5-C6", "value_degrees": 101.4}
{"angle": "O5-C6-C2", "value_degrees": 105.0}

### C=CO[C@H](/C=C/OC(F)(F)F)c1cccs1

{"bond": "C1=C2", "length_angstrom": 1.332}
{"bond": "C2-O3", "length_angstrom": 1.360}
{"bond": "O3-C4", "length_angstrom": 1.427}
{"bond": "C4-C5", "length_angstrom": 1.500}
{"bond": "C5=C6", "length_angstrom": 1.324}
{"bond": "C6-O7", "length_angstrom": 1.385}
{"bond": "O7-C8", "length_angstrom": 1.347}
{"bond": "C8-F9", "length_angstrom": 1.317}
{"bond": "C8-F10", "length_angstrom": 1.333}
{"bond": "C8-F11", "length_angstrom": 1.335}
{"bond": "C4-C12", "length_angstrom": 1.499}
{"bond": "C12:C13", "length_angstrom": 1.367}
{"bond": "C13:C14", "length_angstrom": 1.422}
{"bond": "C14:C15", "length_angstrom": 1.366}
{"bond": "C15:S16", "length_angstrom": 1.712}
{"bond": "S16:C12", "length_angstrom": 1.717}

{"angle": "C1-C2-O3", "value_degrees": 128.3}
{"angle": "C2-O3-C4", "value_degrees": 117.0}
{"angle": "O3-C4-C5", "value_degrees": 105.3}
{"angle": "O3-C4-C12", "value_degrees": 111.8}
{"angle": "C5-C4-C12", "value_degrees": 114.1}
{"angle": "C4-C5-C6", "value_degrees": 123.4}
{"angle": "C5-C6-O7", "value_degrees": 119.3}
{"angle": "C6-O7-C8", "value_degrees": 115.4}
{"angle": "O7-C8-F9", "value_degrees": 107.9}
{"angle": "O7-C8-F10", "value_degrees": 112.2}
{"angle": "O7-C8-F11", "value_degrees": 112.2}
{"angle": "F9-C8-F10", "value_degrees": 108.8}
{"angle": "F9-C8-F11", "value_degrees": 108.7}
{"angle": "F10-C8-F11", "value_degrees": 106.9}

### C[C@H](C[N+](=O)[O-])OC(=O)C[SiH3]

{"bond": "C1-C2", "length_angstrom": 1.511}
{"bond": "C2-C3", "length_angstrom": 1.526}
{"bond": "C3-N4", "length_angstrom": 1.489}
{"bond": "N4=O5", "length_angstrom": 1.222}
{"bond": "N4-O6", "length_angstrom": 1.222}
{"bond": "C2-O7", "length_angstrom": 1.434}
{"bond": "O7-C8", "length_angstrom": 1.355}
{"bond": "C8=O9", "length_angstrom": 1.205}
{"bond": "C8-C10", "length_angstrom": 1.489}
{"bond": "C10-Si11", "length_angstrom": 1.892}

{"angle": "C1-C2-C3", "value_degrees": 114.2}
{"angle": "C1-C2-O7", "value_degrees": 106.4}
{"angle": "C3-C2-O7", "value_degrees": 110.5}
{"angle": "C2-C3-N4", "value_degrees": 110.4}
{"angle": "C3-N4-O5", "value_degrees": 117.0}
{"angle": "C3-N4-O6", "value_degrees": 117.7}
{"angle": "O5-N4-O6", "value_degrees": 125.3}
{"angle": "C2-O7-C8", "value_degrees": 116.2}
{"angle": "O7-C8-O9", "value_degrees": 122.9}
{"angle": "O7-C8-C10", "value_degrees": 111.2}
{"angle": "O9-C8-C10", "value_degrees": 125.9}
{"angle": "C8-C10-Si11", "value_degrees": 113.1}

### CC(=O)OC1=CCC[C@H]1C1CCC1

{"bond": "C1-C2", "length_angstrom": 1.498}
{"bond": "C2=O3", "length_angstrom": 1.200}
{"bond": "C2-O4", "length_angstrom": 1.358}
{"bond": "O4-C5", "length_angstrom": 1.388}
{"bond": "C5=C6", "length_angstrom": 1.329}
{"bond": "C6-C7", "length_angstrom": 1.503}
{"bond": "C7-C8", "length_angstrom": 1.544}
{"bond": "C8-C9", "length_angstrom": 1.541}
{"bond": "C9-C10", "length_angstrom": 1.519}
{"bond": "C10-C11", "length_angstrom": 1.546}
{"bond": "C11-C12", "length_angstrom": 1.545}
{"bond": "C12-C13", "length_angstrom": 1.544}
{"bond": "C9-C5", "length_angstrom": 1.505}
{"bond": "C13-C10", "length_angstrom": 1.547}

{"angle": "C1-C2-O3", "value_degrees": 126.1}
{"angle": "C1-C2-O4", "value_degrees": 110.3}
{"angle": "O3-C2-O4", "value_degrees": 123.7}
{"angle": "C2-O4-C5", "value_degrees": 117.0}
{"angle": "O4-C5-C6", "value_degrees": 123.0}
{"angle": "O4-C5-C9", "value_degrees": 122.0}
{"angle": "C6-C5-C9", "value_degrees": 114.2}
{"angle": "C5-C6-C7", "value_degrees": 110.3}
{"angle": "C6-C7-C8", "value_degrees": 103.1}
{"angle": "C7-C8-C9", "value_degrees": 106.2}
{"angle": "C8-C9-C10", "value_degrees": 113.4}
{"angle": "C8-C9-C5", "value_degrees": 100.8}
{"angle": "C10-C9-C5", "value_degrees": 111.0}
{"angle": "C9-C10-C11", "value_degrees": 118.4}

### O=CO/N=C\n1nc2c(n1)[C@H](NCCO)S2

{"bond": "O1=C2", "length_angstrom": 1.189}
{"bond": "C2-O3", "length_angstrom": 1.366}
{"bond": "O3-N4", "length_angstrom": 1.402}
{"bond": "N4=C5", "length_angstrom": 1.275}
{"bond": "C5-N6", "length_angstrom": 1.386}
{"bond": "N6:N7", "length_angstrom": 1.371}
{"bond": "N7:C8", "length_angstrom": 1.315}
{"bond": "C8:C9", "length_angstrom": 1.388}
{"bond": "C9:N10", "length_angstrom": 1.311}
{"bond": "C9-C11", "length_angstrom": 1.500}
{"bond": "C11-N12", "length_angstrom": 1.375}
{"bond": "N12-C13", "length_angstrom": 1.453}
{"bond": "C13-C14", "length_angstrom": 1.507}
{"bond": "C14-O15", "length_angstrom": 1.423}
{"bond": "C11-S16", "length_angstrom": 2.085}
{"bond": "N10:N6", "length_angstrom": 1.368}
{"bond": "S16-C8", "length_angstrom": 1.746}

{"angle": "O1-C2-O3", "value_degrees": 120.9}
{"angle": "C2-O3-N4", "value_degrees": 108.9}
{"angle": "O3-N4-C5", "value_degrees": 113.5}
{"angle": "N4-C5-N6", "value_degrees": 131.7}
{"angle": "C5-N6-N7", "value_degrees": 126.7}
{"angle": "C5-N6-N10", "value_degrees": 116.8}
{"angle": "N7-N6-N10", "value_degrees": 116.5}
{"angle": "N6-N7-C8", "value_degrees": 100.6}
{"angle": "N7-C8-C9", "value_degrees": 111.0}
{"angle": "N7-C8-S16", "value_degrees": 148.4}
{"angle": "C9-C8-S16", "value_degrees": 100.6}
{"angle": "C8-C9-N10", "value_degrees": 111.0}
{"angle": "C8-C9-C11", "value_degrees": 103.8}
{"angle": "N10-C9-C11", "value_degrees": 145.2}